Enthalpies of homolysis (computed, isolated molecules, 298.15 K, some bonds left out, ±0.4 kcal/mol)

**CC(=N)S(C)=O**

{"bond": "C-C", "radicals_formed": "[CH3] + CS(=O)[C]=N", "enthalpy_of_homolysis_kcal_per_mol": 92.8}
{"bond": "C-S", "radicals_formed": "C[C]=N + C[S]=O", "enthalpy_of_homolysis_kcal_per_mol": 52.9}
{"bond": "C-S", "radicals_formed": "CC(=N)[S]=O + [CH3]", "enthalpy_of_homolysis_kcal_per_mol": 53.2}
{"bond": "C-H", "radicals_formed": "[CH2]C(=N)S(C)=O + [H]", "enthalpy_of_homolysis_kcal_per_mol": 93.2}
{"bond": "C-H", "radicals_formed": "[CH2]S(=O)C(C)=N + [H]", "enthalpy_of_homolysis_kcal_per_mol": 100.5}

**Cc1ccccc1**

{"bond": "C-C", "radicals_formed": "[CH3] + [c]1ccccc1", "enthalpy_of_homolysis_kcal_per_mol": 103.0}
{"bond": "C-H", "radicals_formed": "[CH2]c1ccccc1 + [H]", "enthalpy_of_homolysis_kcal_per_mol": 89.5}
{"bond": "C-H", "radicals_formed": "Cc1[c]cccc1 + [H]", "enthalpy_of_homolysis_kcal_per_mol": 112.4}
{"bond": "C-H", "radicals_formed": "Cc1c[c]ccc1 + [H]", "enthalpy_of_homolysis_kcal_per_mol": 112.4}
{"bond": "C-H", "radicals_formed": "Cc1cc[c]cc1 + [H]", "enthalpy_of_homolysis_kcal_per_mol": 112.9}

**CC(O)=NO**

{"bond": "C-C", "radicals_formed": "[CH3] + O[C]=NO", "enthalpy_of_homolysis_kcal_per_mol": 109.0}
{"bond": "C-O", "radicals_formed": "C[C]=NO + [OH]", "enthalpy_of_homolysis_kcal_per_mol": 112.7}
{"bond": "N-O", "radicals_formed": "CC(=[N])O + [OH]", "enthalpy_of_homolysis_kcal_per_mol": 67.1}
{"bond": "C-H", "radicals_formed": "[CH2]C(O)=NO + [H]", "enthalpy_of_homolysis_kcal_per_mol": 92.8}
{"bond": "O-H", "radicals_formed": "CC([O])=NO + [H]", "enthalpy_of_homolysis_kcal_per_mol": 83.7}
{"bond": "O-H", "radicals_formed": "CC(O)=N[O] + [H]", "enthalpy_of_homolysis_kcal_per_mol": 90.6}

**OCc1ccsn1**

{"bond": "C-O", "radicals_formed": "[OH] + [CH2]c1ccsn1", "enthalpy_of_homolysis_kcal_per_mol": 83.7}
{"bond": "C-C", "radicals_formed": "[CH2]O + [c]1ccsn1", "enthalpy_of_homolysis_kcal_per_mol": 100.0}
{"bond": "O-H", "radicals_formed": "[O]Cc1ccsn1 + [H]", "enthalpy_of_homolysis_kcal_per_mol": 106.3}
{"bond": "C-H", "radicals_formed": "O[CH]c1ccsn1 + [H]", "enthalpy_of_homolysis_kcal_per_mol": 81.0}
{"bond": "C-H", "radicals_formed": "OCc1[c]csn1 + [H]", "enthalpy_of_homolysis_kcal_per_mol": 116.8}
{"bond": "C-H", "radicals_formed": "OCc1c[c]sn1 + [H]", "enthalpy_of_homolysis_kcal_per_mol": 117.1}

**O=C(F)CC(F)(F)F**

{"bond": "C-F", "radicals_formed": "O=[C]CC(F)(F)F + [F]", "enthalpy_of_homolysis_kcal_per_mol": 119.3}
{"bond": "C-C", "radicals_formed": "O=[C]F + [CH2]C(F)(F)F", "enthalpy_of_homolysis_kcal_per_mol": 93.1}
{"bond": "C-C", "radicals_formed": "[CH2]C(=O)F + F[C](F)F", "enthalpy_of_homolysis_kcal_per_mol": 90.9}
{"bond": "C-F", "radicals_formed": "O=C(F)C[C](F)F + [F]", "enthalpy_of_homolysis_kcal_per_mol": 125.6}
{"bond": "C-H", "radicals_formed": "O=C(F)[CH]C(F)(F)F + [H]", "enthalpy_of_homolysis_kcal_per_mol": 99.6}

**O=C(O)CC=CO**

{"bond": "C-O", "radicals_formed": "O=[C]CC=CO + [OH]", "enthalpy_of_homolysis_kcal_per_mol": 110.8}
{"bond": "C-C", "radicals_formed": "O=[C]O + [CH2]C=CO", "enthalpy_of_homolysis_kcal_per_mol": 78.7}
{"bond": "C-C", "radicals_formed": "[CH2]C(=O)O + [CH]=CO", "enthalpy_of_homolysis_kcal_per_mol": 100.4}
{"bond": "C-O", "radicals_formed": "[CH]=CCC(=O)O + [OH]", "enthalpy_of_homolysis_kcal_per_mol": 112.0}
{"bond": "C-H", "radicals_formed": "O=C(O)[CH]C=CO + [H]", "enthalpy_of_homolysis_kcal_per_mol": 75.0}
{"bond": "C-H", "radicals_formed": "O=C(O)C[C]=CO + [H]", "enthalpy_of_homolysis_kcal_per_mol": 111.6}
{"bond": "C-H", "radicals_formed": "O=C(O)CC=[C]O + [H]", "enthalpy_of_homolysis_kcal_per_mol": 109.6}
{"bond": "O-H", "radicals_formed": "[O]C=CCC(=O)O + [H]", "enthalpy_of_homolysis_kcal_per_mol": 84.8}

**COOC(=O)CC1CC1**

{"bond": "C-O", "radicals_formed": "[CH3] + [O]OC(=O)CC1CC1", "enthalpy_of_homolysis_kcal_per_mol": 74.2}
{"bond": "O-O", "radicals_formed": "C[O] + [O]C(=O)CC1CC1", "enthalpy_of_homolysis_kcal_per_mol": 36.5}
{"bond": "C-O", "radicals_formed": "CO[O] + O=[C]CC1CC1", "enthalpy_of_homolysis_kcal_per_mol": 77.7}
{"bond": "C-C", "radicals_formed": "[CH2]C(=O)OOC + [CH]1CC1", "enthalpy_of_homolysis_kcal_per_mol": 95.2}
{"bond": "C-H", "radicals_formed": "COOC(=O)[CH]C1CC1 + [H]", "enthalpy_of_homolysis_kcal_per_mol": 90.8}
{"bond": "C-H", "radicals_formed": "COOC(=O)C[C]1CC1 + [H]", "enthalpy_of_homolysis_kcal_per_mol": 106.9}
{"bond": "C-H", "radicals_formed": "COOC(=O)CC1[CH]C1 + [H]", "enthalpy_of_homolysis_kcal_per_mol": 108.9}